# Conformers (calculated, isolated molecules, atoms numbered as in the SMILES, hydrogens last, ±0.4 kJ/mol)

## CC(=O)O[C@H]1CCN(C)C(=O)C1

conformer	shape	ΔE (kJ/mol)
1	C1-C2-O4-C5 -180°; C2-O4-C5-C6 79°	0.0
2	C1-C2-O4-C5 180°; C2-O4-C5-C6 80°	0.6

## NC(=O)[C@H](O)/C=C/[C@H]1CO1

conformer	shape	ΔE (kJ/mol)
1	H11-N1-C2-O3 170°; N1-C2-C4-O5 171°; C2-C4-O5-H14 10°; C2-C4-C6-C7 -111°; C6-C7-C8-C9 156°; hydrogen bond O5-H···O3 1.97 Å	0.0
2	H11-N1-C2-O3 169°; N1-C2-C4-O5 -178°; C2-C4-O5-H14 1°; C2-C4-C6-C7 113°; C6-C7-C8-C9 -69°; hydrogen bond O5-H···O3 1.94 Å	5.4
3	H11-N1-C2-O3 5°; N1-C2-C4-O5 -164°; C2-C4-O5-H14 -17°; C2-C4-C6-C7 5°; C6-C7-C8-C9 -67°; hydrogen bond O5-H···O3 2.00 Å	13.5

## NC(=O)[C@H](O)/C=C\[C@@H]1CO1

conformer	shape	ΔE (kJ/mol)
1	H11-N1-C2-O3 -2°; N1-C2-C4-O5 -171°; C2-C4-O5-H14 -6°; C2-C4-C6-C7 -106°; C6-C7-C8-C9 119°; hydrogen bond N1-H···O10 1.98 Å; hydrogen bond O5-H···O3 1.94 Å	0.0
2	H11-N1-C2-O3 -175°; N1-C2-C4-O5 -13°; C2-C4-O5-H14 163°; C2-C4-C6-C7 170°; C6-C7-C8-C9 80°; hydrogen bond O5-H···O10 1.87 Å	10.7
3	H11-N1-C2-O3 174°; N1-C2-C4-O5 9°; C2-C4-O5-H14 178°; C2-C4-C6-C7 -105°; C6-C7-C8-C9 56°	12.8
4	H11-N1-C2-O3 -170°; N1-C2-C4-O5 -27°; C2-C4-O5-H14 -71°; C2-C4-C6-C7 51°; C6-C7-C8-C9 107°; hydrogen bond O5-H···O10 1.96 Å	14.5
5	H11-N1-C2-O3 7°; N1-C2-C4-O5 168°; C2-C4-O5-H14 14°; C2-C4-C6-C7 -108°; C6-C7-C8-C9 -87°; hydrogen bond O5-H···O3 1.98 Å	18.0

## Cc1ccc(-c2cc(CC(=O)O)[nH]n2)cc1

conformer	shape	ΔE (kJ/mol)
1	C4-C5-C6-C7 11°; C7-C8-C9-C10 -154°; C8-C9-C10-O11 -27°; C9-C10-O12-H25 177°; hydrogen bond N13-H···O11 2.16 Å	0.0
2	C4-C5-C6-C7 9°; C7-C8-C9-C10 -163°; C8-C9-C10-O11 -17°; C9-C10-O12-H25 177°; hydrogen bond N13-H···O11 2.13 Å	0.1
3	C4-C5-C6-C7 -175°; C7-C8-C9-C10 -126°; C8-C9-C10-O11 118°; C9-C10-O12-H25 179°	5.8
4	C4-C5-C6-C7 8°; C7-C8-C9-C10 -129°; C8-C9-C10-O11 118°; C9-C10-O12-H25 179°	5.9

## CN(C)[C@H]1C[C@H](C=O)CO1

conformer	shape	ΔE (kJ/mol)
1	C1-N2-C4-C5 168°; C5-C6-C7-O8 4°	0.0
2	C1-N2-C4-C5 -172°; C5-C6-C7-O8 10°	2.7
3	C1-N2-C4-C5 175°; C5-C6-C7-O8 -9°	3.9
4	C1-N2-C4-C5 168°; C5-C6-C7-O8 118°	4.7
5	C1-N2-C4-C5 169°; C5-C6-C7-O8 -120°	6.2

## CN(C)[C@H]1C[C@@H](C=O)CO1

conformer	shape	ΔE (kJ/mol)
1	C1-N2-C4-C5 67°; C5-C6-C7-O8 -49°	0.0
2	C1-N2-C4-C5 169°; C5-C6-C7-O8 -10°	1.3
3	C1-N2-C4-C5 -65°; C5-C6-C7-O8 -116°	6.3
4	C1-N2-C4-C5 -69°; C5-C6-C7-O8 116°	7.8
5	C1-N2-C4-C5 -176°; C5-C6-C7-O8 -121°	12.3